Geometry, calculated (isolated molecules, Å, at the energy minimum):

29
C8H15N5O
N -0.5758 -0.6441 -1.9353
H 2.1626 -2.2331 1.2857
H 1.7018 1.6206 1.6466
C 0.6310 -0.7267 1.1788
C -1.8860 -0.3864 -1.8591
C -2.1497 0.5199 0.5188
N 0.3714 0.5111 0.4379
H -2.9315 1.0239 1.0885
H 0.7210 -0.5058 2.2547
H 1.3258 2.3196 0.0427
H -2.2826 1.6245 -1.3305
C -0.8352 1.1857 0.9169
N -0.3722 -1.6087 -2.8452
N -1.5376 -1.9112 -3.3128
H 3.2834 -0.1010 1.7535
O 2.6692 0.8275 0.0192
C 1.5236 1.3942 0.5789
H 1.7747 -1.7162 -0.3541
H -0.2102 -1.4057 1.0488
C -2.5204 0.6218 -0.9663
H -2.1705 -0.5235 0.8365
H -0.8273 2.2002 0.5106
H -3.5939 0.4892 -1.0854
H 3.9397 -0.7252 0.2277
H 0.1454 -0.2397 -1.3358
H -0.8033 1.2795 2.0126
N -2.5085 -1.1674 -2.7184
C 1.9138 -1.3677 0.6704
C 3.0414 -0.3553 0.7140
SMILES: C1COCN(CCCc2nnn[nH]2)C1

27
C8H16O3
H -3.4069 -1.9814 -0.8411
H -1.2486 -0.5112 -1.6591
H -0.3072 1.7968 1.4139
C -0.0499 1.6105 0.3694
H 1.7565 1.8816 2.3192
H 3.2790 1.9353 1.2730
H 3.1193 1.8685 -1.0950
O -2.4543 -1.8900 -0.8851
H -0.0302 -2.4830 -0.8031
H 1.6033 2.5028 -1.7485
C -0.3737 -2.3017 0.2167
C 0.0832 -0.9197 0.6838
C 2.2022 1.8527 1.3335
H -2.3022 -2.1429 1.1737
H 1.8367 0.7698 -1.6438
C 2.0433 1.7131 -1.1395
O -0.7187 2.5997 -0.3964
C -1.8696 -2.5385 0.2499
C -0.6219 0.2391 -0.0029
O -0.5675 0.1292 -1.4230
H 0.1030 -3.0552 0.8454
H -0.8539 2.2024 -1.2639
C 1.4514 1.7282 0.2373
H -2.0792 -3.6089 0.2025
H 1.1581 -0.8327 0.5199
H -1.6727 0.2590 0.3015
H -0.0791 -0.8237 1.7617
SMILES: C=C(C)[C@@H](O)[C@@H](O)CCCO

27
C8H16O3
H -1.6091 -1.1733 1.4888
C -1.0709 0.3603 -2.6815
C -0.8356 -0.9835 0.7434
H -1.1164 -1.5472 -0.1483
O -0.0498 2.3838 -0.6669
C 1.2971 -0.3101 -2.3120
H 1.1610 0.8214 -0.0465
H -1.8652 0.6957 -0.0850
H 1.4875 0.1623 2.1820
H -1.8622 -0.2320 -2.2196
H -0.7575 2.1661 1.3646
C 0.4990 -1.5259 1.2584
O 0.1233 -0.6322 3.5083
H 2.1962 -0.3389 -1.7107
C -0.9059 0.4947 0.4037
C 1.0715 -0.8053 2.4742
H 1.3278 -0.7975 -3.2770
H 0.3410 -2.5736 1.5198
O -0.8539 1.2423 1.6159
C 0.1916 0.2966 -1.8741
H 1.8835 -1.3994 2.8922
H -0.4376 0.0978 3.2251
H -0.9064 -0.0205 -3.6869
C 0.1936 0.9773 -0.5311
H -1.4329 1.3856 -2.7469
H 1.2470 -1.5129 0.4614
H 0.6833 2.7683 -1.1514
SMILES: C=C(C)[C@@H](O)[C@H](O)CCCO

25
C7H17N
H 1.2370 -1.0850 -0.3003
H 0.0019 0.9393 -1.0308
C -0.5262 0.1431 -0.4961
H 1.4270 1.8950 0.2505
H 2.5022 1.7056 1.6322
C 1.8776 -0.7036 2.2776
C 1.9973 1.1716 0.8289
H -0.2788 -1.2818 -2.0791
H 2.7639 0.7281 0.1723
H -2.1793 -0.0083 0.8815
H 2.6717 -1.2502 1.7435
C -1.6044 0.7714 0.3763
N 1.1196 0.1656 1.3973
C 0.4773 -0.6255 0.3580
C -2.0188 -0.1189 -2.5565
H 1.2119 -1.4317 2.7382
H -2.3199 -0.8112 -3.3415
H -2.9249 0.2580 -2.0851
H -1.1561 1.3996 1.1433
H -1.5139 0.7241 -3.0302
H 2.3418 -0.1132 3.0660
H -0.0536 -1.4447 0.8515
H -2.2956 1.3764 -0.2086
C -1.1048 -0.8018 -1.5481
H -1.6528 -1.6018 -1.0408
SMILES: CC[C@@H](C)CN(C)C

20
C10H9F
H -1.3278 0.6320 -0.7137
C -0.6619 0.9772 0.0663
C -0.6450 2.3232 0.4050
H -1.2867 3.0412 -0.0835
C 0.1294 -1.3998 0.3256
C 0.1702 0.0600 0.7105
C -1.1166 -2.5596 -2.9240
H -1.1850 -3.6209 -3.1192
F 0.2485 4.0451 1.7293
H 1.6823 -0.1756 2.2110
C 1.0662 1.8689 2.0557
H -0.8723 -1.7997 0.4844
C -0.2921 -2.0901 -2.0238
C 0.5196 -1.6163 -1.1146
H 0.8081 -1.9575 0.9730
H -1.7467 -1.8963 -3.5005
H 1.5260 -1.3346 -1.4048
H 1.7293 2.2379 2.8237
C 1.0302 0.5222 1.7022
C 0.2243 2.7426 1.3975
SMILES: C=C=CCc1ccc(F)cc1

28
C12H10F3NO2
H -0.3545 4.1556 3.5918
C -1.4991 -0.6600 -1.9492
H -1.8379 -1.7835 -3.7393
F -0.1441 -0.9142 3.5200
C 0.7928 -0.4201 -1.2637
H 0.0145 -2.4642 -5.1228
O 0.7317 -0.1256 1.6324
C 1.1993 -1.1369 -2.3769
C 0.2629 -1.2107 2.2859
N 0.6594 -2.4186 -4.3533
H 0.9569 3.6109 4.7755
H 1.5414 -0.0432 -0.5834
C -1.1008 -1.3936 -3.0494
C -0.2220 0.8493 1.3134
O -2.1422 1.2149 0.0376
C 0.3576 3.4030 3.9022
C -1.0610 0.6541 0.0879
C -0.5623 -0.1709 -1.0334
C 0.2586 -1.6399 -3.2800
H 1.1998 1.5083 3.5498
F -0.7645 -1.7810 1.6615
C -0.3084 1.9629 2.0531
C 0.4864 2.2534 3.2269
H 1.6109 -2.2911 -4.6508
H -2.5457 -0.4531 -1.7766
H -1.0307 2.6962 1.7185
F 1.2487 -2.0839 2.3699
H 2.2524 -1.3180 -2.5476
SMILES: C=C/C=C(\OC(F)(F)F)C(=O)c1ccc(N)cc1